Computed positions (Å), relaxed molecules. Atoms in no particular order

atom	x (Å)	y (Å)	z (Å)
C1	0.446	0.180	-1.161
C2	0.373	3.653	0.328
C3	-1.255	-2.204	0.908
C4	0.495	2.085	2.145
C5	-2.590	-2.875	1.090
H6	-3.126	-2.363	1.885
H7	2.617	0.115	-1.199
H8	0.971	-1.460	0.147
H9	0.448	4.216	2.400
H10	0.290	2.799	-1.635
H11	0.323	4.670	-0.033
O12	1.759	-1.210	-2.544
H13	0.536	1.878	3.205
C14	0.421	1.274	-0.128
H15	-2.418	-3.899	1.411
C16	1.781	0.080	-1.899
C17	0.358	2.596	-0.572
H18	0.499	0.010	1.618
N19	-0.992	-1.746	-0.353
O20	-0.472	-2.060	1.829
C21	0.443	3.398	1.694
C22	0.312	-1.270	-0.705
C23	0.485	1.024	1.242
H24	1.919	0.831	-2.670
H25	-1.570	-2.095	-1.099
H26	-3.195	-2.875	0.187
H27	-0.336	0.371	-1.902
O28	0.601	-3.113	-2.282
C29	0.883	-2.013	-1.907

Bonds of each atom but hydrogen, with their lengths:
C1: C14 1.505, C16 1.529, C22 1.526, H27 1.094
C2: H11 1.080, C17 1.388, C21 1.391
C3: C5 1.505, N19 1.367, O20 1.217
C4: H13 1.081, C21 1.389, C23 1.393
C5: C3 1.505, H6 1.087, H15 1.087, H26 1.087
O12: C16 1.442, C29 1.348
C14: C1 1.505, C17 1.396, C23 1.394
C16: C1 1.529, H7 1.091, O12 1.442, H24 1.085
C17: C2 1.388, H10 1.084, C14 1.396
N19: C3 1.367, C22 1.432, H25 1.006
O20: C3 1.217
C21: C2 1.391, C4 1.389, H9 1.081
C22: C1 1.526, H8 1.094, N19 1.432, C29 1.524
C23: C4 1.393, C14 1.394, H18 1.082
O28: C29 1.196
C29: O12 1.348, C22 1.524, O28 1.196

Double bonds: C3=O20, O28=C29
Aromatic bonds: C2:C17, C2:C21, C4:C21, C4:C23, C14:C17, C14:C23

SMILES: CC(=O)N[C@H]1C(=O)OC[C@@H]1c1ccccc1

Atoms in the order of the SMILES: C5, C3, O20, N19, C22, C29, O28, O12, C16, C1, C14, C17, C2, C21, C4, C23

---

atom	x (Å)	y (Å)	z (Å)
C1	1.654	0.231	-0.068
F2	2.073	-1.036	-0.305
C3	-0.605	-0.310	-1.006
N4	0.008	-0.628	1.435
H5	-0.175	-1.262	-1.315
C6	0.155	0.189	0.247
N7	-0.615	2.640	0.795
H8	0.257	-1.587	1.228
N9	-3.120	-0.670	-0.388
H10	-0.948	-0.611	1.765
F11	1.876	0.947	-1.190
H12	-0.503	0.397	-1.827
H13	2.232	0.646	0.754
C14	-0.274	1.561	0.566
C15	-2.018	-0.506	-0.693

Bonds of each atom but hydrogen, with their lengths:
C1: F2 1.355, C6 1.532, F11 1.349, H13 1.087
F2: C1 1.355
C3: H5 1.089, C6 1.548, H12 1.088, C15 1.460
N4: C6 1.449, H8 1.012, H10 1.011
C6: C1 1.532, C3 1.548, N4 1.449, C14 1.472
N7: C14 1.155
N9: C15 1.155
F11: C1 1.349
C14: C6 1.472, N7 1.155
C15: C3 1.460, N9 1.155

Triple bonds: N7#C14, N9#C15

SMILES: N#CC[C@](N)(C#N)C(F)F

Atoms in the order of the SMILES: N9, C15, C3, C6, N4, C14, N7, C1, F2, F11

---

atom	x (Å)	y (Å)	z (Å)
H1	2.549	0.645	-2.558
H2	2.878	1.981	-1.442
O3	0.883	1.424	-1.593
H4	2.042	2.303	-2.987
N5	-0.865	1.543	3.560
O6	1.807	-0.026	-0.149
C7	-0.514	0.578	3.030
C8	-0.085	-0.617	2.303
H9	1.000	-0.582	2.193
C10	0.848	0.578	-0.558
H11	-1.149	-1.633	-1.498
H12	-2.762	-1.346	-0.823
N13	-1.296	-1.780	0.622
C14	2.181	1.594	-2.180
H15	-2.104	-2.978	-0.865
H16	-0.684	1.422	0.614
C17	-1.849	-1.933	-0.716
H18	-0.359	-1.510	2.859
C19	-0.540	0.508	0.033
H20	-1.271	0.527	-0.770
C21	-0.709	-0.697	0.926

Bonds of each atom but hydrogen, with their lengths:
O3: C10 1.337, C14 1.435
N5: C7 1.156
O6: C10 1.205
C7: N5 1.156, C8 1.463
C8: C7 1.463, H9 1.091, H18 1.087, C21 1.514
C10: O3 1.337, O6 1.205, C19 1.510
N13: C17 1.456, C21 1.269
C14: H1 1.086, H2 1.086, O3 1.435, H4 1.083
C17: H11 1.092, H12 1.091, N13 1.456, H15 1.086
C19: C10 1.510, H16 1.093, H20 1.086, C21 1.509
C21: C8 1.514, N13 1.269, C19 1.509

Double bonds: O6=C10, N13=C21
Triple bond: N5#C7

SMILES: C/N=C(/CC#N)CC(=O)OC

Atoms in the order of the SMILES: C17, N13, C21, C8, C7, N5, C19, C10, O6, O3, C14

---

atom	x (Å)	y (Å)	z (Å)
C1	-0.335	0.455	-0.692
F2	2.966	-2.805	-0.205
C3	1.615	-0.905	0.052
O4	-1.822	2.348	-0.362
O5	-1.406	1.859	1.782
F6	1.116	-3.057	0.871
C7	-1.746	0.920	-0.577
F8	1.092	-2.792	-1.266
N9	-1.526	2.730	0.959
H10	0.249	0.867	-1.507
H11	2.166	-0.682	0.966
O12	-1.445	3.918	1.087
C13	1.695	-2.398	-0.140
H14	-0.392	-0.807	0.972
H15	-2.282	0.812	-1.517
H16	2.133	-0.440	-0.785
H17	-2.285	0.399	0.209
C18	0.204	-0.421	0.153

Bonds of each atom but hydrogen, with their lengths:
C1: C7 1.490, H10 1.084, C18 1.331
F2: C13 1.336
C3: H11 1.090, C13 1.507, H16 1.089, C18 1.495
O4: C7 1.446, N9 1.407
O5: N9 1.204
F6: C13 1.339
C7: C1 1.490, O4 1.446, H15 1.087, H17 1.086
F8: C13 1.337
N9: O4 1.407, O5 1.204, O12 1.198
O12: N9 1.198
C13: F2 1.336, C3 1.507, F6 1.339, F8 1.337
C18: C1 1.331, C3 1.495, H14 1.084

Double bonds: C1=C18, O5=N9

SMILES: O=[N+]([O-])OC/C=C/CC(F)(F)F

Atoms in the order of the SMILES: O5, N9, O12, O4, C7, C1, C18, C3, C13, F2, F6, F8